## Computed enthalpies of isomers (isolated molecules, 298.15 K)

### C6H12N2O2 (±1.9 kJ/mol)

isomer,enthalpy above the lowest of these (kJ/mol)
NC(=O)[C@@]1(N)CCCCO1,0
NC(=O)[C@@H]1CCN(CO)C1,43
C/N=C(\CNC(C)=O)OC,85
N#CCCOCOCCN,174

### C7H13NO3 (±0.9 kJ/mol)

isomer,enthalpy above the lowest of these (kJ/mol)
CC(C)/C=N/OC(=O)CCO,0
CC(C)/C=N\OC(=O)CCO,4

### C16H20S (±3 kJ/mol)

isomer,enthalpy above the lowest of these (kJ/mol)
CCc1cc(C(C)(C)C)c2ccc(S)cc2c1,0
CC(C)(C)[C@@H]1CCS[C@H]1C#Cc1ccccc1,171
C#C[C@@H]1CCCc2cccc(SCC(C)C)c21,174

### C4H12N2O2Si (±1.7 kJ/mol)

isomer,enthalpy above the lowest of these (kJ/mol)
CC(=O)N[SiH2]OCCN,0
CC(=O)NCO[SiH2]CN,94
CC(=O)N[C@@](N)(O)C[SiH3],142

### C6H15BO2Si (±0.8 kJ/mol)

isomer,enthalpy above the lowest of these (kJ/mol)
OB(O)[C@H]1CC[C@H]([SiH3])CC1,0
OB(O)[C@H]1CC[C@@H]([SiH3])CC1,6

### C14H22BrFN6OS (±1.4 kJ/mol)

isomer,enthalpy above the lowest of these (kJ/mol)
CN(CF)[C@@]1(NN)C[C@@H]2S[C@@H](C(=O)Nc3ccc[nH]3)C[C@H]2[C@H](Br)N1,0
CN(CF)[C@@]1(NN)C[C@@H]2S[C@H](C(=O)Nc3ccc[nH]3)C[C@H]2[C@@H](Br)N1,4
CN(CF)[C@@]1(NN)C[C@@H]2S[C@@H](C(=O)Nc3ccc[nH]3)C[C@H]2[C@@H](Br)N1,16
CN(CF)[C@@]1(NN)C[C@@H]2S[C@H](C(=O)Nc3ccc[nH]3)C[C@@H]2[C@H](Br)N1,18

### C14H15N5O3S (±1.4 kJ/mol)

isomer,enthalpy above the lowest of these (kJ/mol)
O=C(N[C@@]12CCC[C@@H]1c1nnsc1O2)N(CO)c1ccccn1,0
O=C(N[C@@]12CCC[C@H]1c1nnsc1O2)N(CO)c1ccccn1,76

### C14H24N6O2S (±1.4 kJ/mol)

isomer,enthalpy above the lowest of these (kJ/mol)
C=C[C@@H]1C[C@H](S(=O)(=O)Nc2nnc(N(C)C)[nH]2)N[C@@H]2CCC[C@H]12,0
C=C[C@@H]1C[C@H](S(=O)(=O)Nc2nnc(N(C)C)[nH]2)N[C@@H]2CCC[C@@H]12,8
C=C[C@@H]1C[C@@H](S(=O)(=O)Nc2nnc(N(C)C)[nH]2)N[C@@H]2CCC[C@@H]12,13
C=C[C@@H]1C[C@@H](S(=O)(=O)Nc2nnc(N(C)C)[nH]2)N[C@H]2CCC[C@H]12,19